Computed forces (±0.009 eV/Å), one bond to hydrogen stretched or pressed. Atoms in the order of the SMILES, hydrogens last

molecule	bond	relaxed length (Å)	length (Å)	force on H, away from its neighbour (eV/Å)	energy above the relaxed shape (eV)
O=C(CCO)/N=C\c1ccccc1	C12–H23	1.080	1.297	-4.200	0.555